**Electron affinities of radicals, calculated (isolated molecules, 298.15 K, ±0.5 kcal/mol)**

{"radical": "CC(=O)[CH]CCCCS", "anion": "CC(=O)[CH-]CCCCS", "electron_affinity_kcal_per_mol": 48.7}
{"radical": "CC(C)CCCCC[S]", "anion": "CC(C)CCCCC[S-]", "electron_affinity_kcal_per_mol": 49.0}
{"radical": "[CH2]C(=O)CCCCCS", "anion": "[CH2-]C(=O)CCCCCS", "electron_affinity_kcal_per_mol": 51.4}
{"radical": "CC(=O)CCCCC[S]", "anion": "CC(=O)CCCCC[S-]", "electron_affinity_kcal_per_mol": 51.6}